Calculated geometry (gas phase, Å, at the energy minimum)

35
C10H17BN2O5
H -1.699 -2.834 -0.642
C 0.333 2.551 0.900
H -2.004 3.049 2.354
C -0.729 -3.154 -0.254
H -0.294 4.577 0.760
H -0.736 -5.105 -1.139
B -2.069 1.508 1.179
C 2.622 0.465 -0.882
H 0.481 -4.481 -3.232
O -2.834 0.489 0.656
C 1.431 0.948 -0.140
H -0.930 -3.445 -3.019
H 3.523 0.727 -0.330
C 0.249 3.934 1.454
H -0.892 -3.566 0.744
O -2.658 2.417 1.983
C -0.567 1.530 0.774
H 2.003 0.849 -2.685
H 2.571 -0.616 -0.970
O 2.759 1.102 -2.152
N -0.482 3.946 2.728
H -0.580 4.897 3.061
H 1.268 4.320 1.532
H -1.415 -0.739 -0.225
N -0.406 -0.749 -0.221
O 1.529 2.220 0.371
O 1.386 -2.107 0.144
H -3.743 0.557 0.958
H 0.863 -4.482 -0.759
C 0.038 -3.717 -2.595
H 0.043 3.438 3.429
C -0.112 -4.211 -1.163
C 0.199 -1.968 -0.087
C 0.172 0.487 0.100
H 0.682 -2.838 -2.635

Structure: CCCC(=O)Nc1c(CO)oc(CN)c1B(O)O

51
C18H29N3O
C -2.110 -1.138 0.716
C 6.299 3.543 -1.330
H -1.799 -1.269 2.847
H -4.489 -4.359 1.628
H -3.759 0.622 3.129
H 6.032 3.948 -0.355
C -2.711 -2.526 0.465
H 5.899 4.236 -2.070
C 5.624 2.191 -1.494
N 3.429 1.250 -1.863
H -1.724 0.340 2.163
H -5.771 -3.152 1.753
H 1.482 2.554 -0.489
H -3.629 -0.235 -0.267
H -4.590 -2.887 -0.238
N -2.620 -0.148 -0.234
O 3.618 3.098 -0.536
C 0.294 -0.595 -2.376
H 2.330 -0.794 -3.016
H 8.286 4.408 -1.343
H -3.039 -3.054 3.093
H -2.248 -3.262 1.130
H -0.025 -1.487 -2.901
C 1.148 1.678 -1.018
C -0.180 1.273 -0.965
H -3.946 -1.269 4.486
C 4.128 2.252 -1.244
H 5.824 1.780 -2.487
H -5.426 -1.216 3.556
H -4.361 -0.173 1.700
N -4.170 -2.521 0.603
C -2.286 -0.594 2.137
H -2.448 -2.829 -0.551
C -2.080 -0.272 -1.580
C 7.810 3.437 -1.472
H -2.166 -1.283 -2.004
C -3.733 -0.318 2.576
C 1.625 -0.206 -2.443
H 3.975 0.620 -2.426
C -0.630 0.139 -1.639
C -4.687 -3.283 1.739
C 2.063 0.930 -1.762
H -4.545 -3.494 3.839
H -1.033 -1.217 0.538
H -2.669 0.385 -2.225
C -4.350 -1.394 3.477
H 6.040 1.481 -0.772
H 8.224 2.760 -0.724
H -0.887 1.839 -0.374
C -4.110 -2.845 3.076
H 8.090 3.057 -2.455

Structure: CCCC(=O)Nc1ccc(CN[C@H]2CCCCCNC2)cc1

27
C10H12N2O3
O 1.628 -0.961 0.811
C -1.016 -0.239 -0.206
C 3.887 0.178 -0.524
H 0.252 0.283 -1.720
N 0.246 -0.113 -0.796
H 4.117 -0.561 0.242
C 2.625 -0.261 -1.254
C -2.506 -0.853 1.580
H 2.792 -1.213 -1.762
H -2.687 -1.257 2.563
H 2.352 0.470 -2.019
H 4.715 0.180 -1.234
H 4.653 1.853 0.615
H -0.375 -1.111 1.647
H 2.935 1.556 0.846
C -3.574 -0.409 0.819
O -5.851 -0.117 0.657
O -5.058 -0.943 2.496
C -1.217 -0.771 1.071
H -1.953 0.617 -1.944
H 3.511 2.310 -0.645
C -3.395 0.121 -0.451
H -4.249 0.459 -1.017
C 1.472 -0.481 -0.293
C -2.112 0.204 -0.956
C 3.738 1.554 0.108
N -4.929 -0.496 1.365

Structure: CCCC(=O)Nc1ccc([N+](=O)[O-])cc1

37
C14H21NO
H 4.776 0.633 -1.131
H 2.814 1.005 0.375
H 4.059 -1.552 -2.098
C 3.371 -0.959 -1.498
N 0.444 0.954 -0.370
H 0.783 0.680 0.530
C 2.816 1.360 -0.659
C -0.003 -1.733 1.098
H -4.725 0.355 -1.241
H -0.183 -0.262 3.417
C -0.578 0.272 2.552
C -0.937 0.771 -0.595
C -1.698 -0.022 0.296
H -2.583 -2.339 1.605
H -0.924 1.988 -2.348
C 1.417 1.347 -1.249
H -0.425 -2.492 0.440
H -3.686 -0.729 0.669
H -1.394 0.911 2.889
H 3.148 2.399 -0.651
H 0.392 -2.232 1.984
H 3.380 -1.362 -0.484
C -3.665 0.481 -1.071
H 0.833 -1.281 0.569
C -1.538 1.398 -1.689
H 0.210 0.933 2.193
H 3.740 0.897 -2.526
C -2.154 -1.573 2.251
O 1.222 1.654 -2.410
H -3.342 1.741 -2.780
H -1.678 -2.075 3.094
C -2.896 1.250 -1.927
C 3.760 0.512 -1.507
H 2.370 -1.099 -1.908
C -3.063 -0.136 0.020
C -1.100 -0.739 1.516
H -2.961 -0.956 2.645

Structure: CCCC(=O)Nc1ccccc1C(C)(C)C

30
C12H13NO4
C 2.034 0.119 2.769
C 1.598 0.154 1.312
C -0.599 -1.151 -0.603
C -0.904 1.202 -1.077
H -0.954 2.813 0.421
H 3.123 0.068 2.804
C -1.185 -1.471 -1.839
H 0.349 -1.017 3.514
O -0.183 -2.104 0.246
H -0.366 -2.968 -0.178
O -1.000 -3.818 -1.566
C 0.141 0.498 1.127
C -0.466 0.187 -0.218
H 1.739 1.051 3.251
H -2.079 -0.703 -3.626
H 1.768 -1.077 4.555
N -0.497 3.650 -1.308
O -0.516 1.056 1.978
H 1.804 -0.793 0.811
C -1.478 0.879 -2.317
O -0.248 3.380 -2.656
C 1.436 -1.064 3.518
H 1.733 -2.006 3.056
H -1.822 -3.023 -3.223
H 2.145 0.923 0.754
H -1.812 1.667 -2.970
H -0.003 4.247 -2.988
C -1.621 -0.443 -2.679
C -0.790 2.605 -0.627
C -1.350 -2.860 -2.243

Structure: CCCC(=O)c1c(/C=N\O)ccc(C=O)c1O